Geometry of C=CC[C@@H](C(C)=O)[P@@](C(F)F)N(C(N)=O)C(=O)c1nnn[nH]1, C10H13F2N6O3P (calculated, gas phase, Å, at the energy minimum)

35
C10H13F2N6O3P
N -3.4659 3.2276 -1.3516
H -1.6267 -2.3699 0.2094
F -1.3319 -1.4737 2.7181
C -0.5699 -0.3486 2.5935
H -0.8783 -4.6611 0.1371
H 0.7152 -1.5931 0.6543
C -0.4003 -4.4431 -0.8091
O 0.0146 4.0015 0.8002
H 0.4592 -0.5974 2.8377
H -1.0120 1.4557 -1.9247
H 2.7689 -0.5936 -2.1940
F -1.0247 0.5687 3.4789
H 2.2713 -2.1033 -1.3734
H 0.0548 -5.2668 -1.3390
C -0.4194 2.9176 0.4859
H 0.0914 -3.0229 -2.2610
C -0.9959 -2.0262 -0.6120
P -0.8762 0.2751 0.8600
H 2.8625 -0.7565 -0.4135
O 0.4471 0.3395 -1.9292
O 1.9946 0.4919 1.4756
H 1.6524 3.6241 1.5720
C -1.6034 2.8386 -0.4129
C 0.9080 -0.4889 -1.1602
N -2.7055 3.5417 -0.2746
H 3.0729 2.6568 1.9769
N 0.1534 1.6943 0.8696
C 0.0681 -1.0566 -0.0384
N 2.1277 2.7396 1.6525
N -2.8548 2.3880 -2.1243
N -1.6767 2.1305 -1.5480
C 2.3000 -1.0148 -1.3104
C -0.3862 -3.2067 -1.3042
C 1.4971 1.5987 1.3610
H -1.6314 -1.4667 -1.3022

Rotational constants (GHz): 0.323, 0.226, 0.197